# Acidities, calculated (gas phase, 298.15 K, ±0.5 kcal/mol)

## Fc1cccnc1S

| ion formed | atom | deprotonation enthalpy (kcal/mol) |
| --- | --- | --- |
| Fc1cccnc1[S-] | S | 336.8 |

## Cc1ccn(C(N)=O)c1

| ion formed | atom | deprotonation enthalpy (kcal/mol) |
| --- | --- | --- |
| Cc1ccn(C([NH-])=O)c1 | N | 347.2 |

## Oc1nc(F)cs1

| ion formed | atom | deprotonation enthalpy (kcal/mol) |
| --- | --- | --- |
| [O-]c1nc(F)cs1 | O | 325.8 |